Calculated conformers of O=C[C@@H](/C=C/Cc1ccccc1)C1CC1 (gas phase, atoms numbered as in the SMILES, hydrogens last, ±0.004 eV)

| conformer | shape | energy above the lowest (eV) |
| --- | --- | --- |
| 1 | O1-C2-C3-C4 -114°; C2-C3-C4-C5 -110°; C4-C5-C6-C7 117°; C5-C6-C7-C8 -71°; C2-C3-C13-C14 159° | 0.000 |
| 2 | O1-C2-C3-C4 125°; C2-C3-C4-C5 -123°; C4-C5-C6-C7 1°; C5-C6-C7-C8 90°; C2-C3-C13-C14 -86° | 0.006 |
| 3 | O1-C2-C3-C4 124°; C2-C3-C4-C5 -114°; C4-C5-C6-C7 118°; C5-C6-C7-C8 -59°; C2-C3-C13-C14 151° | 0.007 |
| 4 | O1-C2-C3-C4 -126°; C2-C3-C4-C5 -126°; C4-C5-C6-C7 113°; C5-C6-C7-C8 119°; C2-C3-C13-C14 -100° | 0.012 |
| 5 | O1-C2-C3-C4 -127°; C2-C3-C4-C5 35°; C4-C5-C6-C7 -115°; C5-C6-C7-C8 62°; C2-C3-C13-C14 -85° | 0.025 |